Calculated positions (nm), a relaxed molecule. Atoms in the order of the SMILES, hydrogens last

# CC(=O)CCC(=C=O)C=O

18
CC(=O)CCC(=C=O)C=O
C 0.0896 0.1904 0.1760
C -0.0057 0.0926 0.1130
O -0.1199 0.1230 0.0854
C 0.0477 -0.0460 0.0845
C -0.0504 -0.1313 0.0058
C -0.0717 -0.0793 -0.1341
C -0.1692 0.0059 -0.1647
O -0.2529 0.0781 -0.1973
C 0.0196 -0.1156 -0.2413
O 0.1157 -0.1879 -0.2238
H 0.1425 0.1447 0.2596
H 0.0358 0.2787 0.2089
H 0.1645 0.2190 0.1021
H 0.1430 -0.0376 0.0316
H 0.0706 -0.0925 0.1808
H -0.0107 -0.2322 -0.0043
H -0.1453 -0.1368 0.0587
H -0.0027 -0.0737 -0.3407

Bonds of each atom but hydrogen, with their lengths:
C1: C2 0.1504, H11 0.1090, H12 0.1085, H13 0.1090
C2: C1 0.1504, O3 0.1214, C4 0.1512
O3: C2 0.1214
C4: C2 0.1512, C5 0.1520, H14 0.1093, H15 0.1094
C5: C4 0.1520, C6 0.1508, H16 0.1089, H17 0.1088
C6: C5 0.1508, C7 0.1330, C9 0.1454
C7: C6 0.1330, O8 0.1152
O8: C7 0.1152
C9: C6 0.1454, O10 0.1215, H18 0.1102
O10: C9 0.1215

Double bonds: C2=O3, C6=C7, C7=O8, C9=O10